Dissociation curves (calculated, isolated molecules, molecules kept rigid in the shapes that they have in contact, zero with the same shapes far apart, ±0.4 kJ/mol):

CC(=O)C(C)C and CNC(C)=O, O···H:

distance (Å): interaction energy (kJ/mol)
1.61: -13.1
1.81: -26.5
2.01: -29.5
2.21: -27.9
2.41: -24.7
2.71: -19.4
3.01: -15.0
3.51: -9.7
4.01: -6.5
5.01: -3.3
6.01: -1.9
8.01: -0.8

OC[C@@H]([SiH3])Br and C1CCOC1, H···O:

1.42: -15.7
1.62: -37.4
1.82: -42.1
2.02: -39.7
2.22: -34.8
2.52: -27.0
2.82: -20.5
3.32: -13.0
3.82: -8.4
4.82: -4.0
5.82: -2.1
7.82: -0.8